Computed bonds broken and formed (isolated molecules, 298.15 K, bond dissociation enthalpies in kcal/mol, ±0.5 kcal/mol)

N#Cc1ccc([N+](=O)[O-])cn1 + [H][H] → N#Cc1ccccn1 + O=[NH+][O-]: ΔH -10.1 kcal/mol
  broken: C-N in N#Cc1ccc([N+](=O)[O-])cn1 70.1, H-H in [H][H] 104.1
  formed: C-H in N#Cc1ccccn1 113.9, N-H in O=[NH+][O-] 70.4

N#Cc1ccc([N+](=O)[O-])nc1 + ClCl → N#Cc1ccc([N+](=O)[O-])nc1Cl + Cl: ΔH -27.6 kcal/mol
  broken: C-H in N#Cc1ccc([N+](=O)[O-])nc1 110.3, Cl-Cl in ClCl 57.8
  formed: C-Cl in N#Cc1ccc([N+](=O)[O-])nc1Cl 92.7, H-Cl in Cl 103.0